Vibrations of CC(=O)O[C@@H](C=O)/C=C/[C@@H]1CO1, C8H10O4, computed (isolated molecules, harmonic)

Harmonic vibrations (cm^-1): 37, 50, 63, 76, 88, 100, 130, 173, 200, 268, 275, 364, 401, 450, 465, 523, 606, 635, 684, 816, 854, 868, 912, 958, 965, 993, 1004, 1043, 1074, 1088, 1098, 1135, 1158, 1166, 1202, 1267, 1270, 1278, 1282, 1324, 1354, 1400, 1416, 1437, 1480, 1488, 1529, 1726, 1794, 1805, 2946, 3068, 3072, 3109, 3143, 3144, 3170, 3186, 3190, 3206
Zero-point energy: 449 kJ/mol
Entropy at 298.15 K (vibrations below 60 cm^-1 counted as 60): 481.7 J/(mol K)
Rotational constants (GHz): 1.441, 0.464, 0.370